Conformers, computed (gas phase, atoms numbered as in the SMILES, hydrogens last, machine-learned potential, ±0.004 eV)

**CSCC(=O)O/N=C\c1ccc(N)cc1**

| conformer | shape | relative energy (eV) |
| --- | --- | --- |
| 1 | C1-S2-C3-C4 -68°; S2-C3-C4-O5 96°; C3-C4-O6-N7 -5°; C4-O6-N7-C8 176°; N7-C8-C9-C10 0° | 0.000 |
| 2 | C1-S2-C3-C4 -70°; S2-C3-C4-O5 98°; C3-C4-O6-N7 -6°; C4-O6-N7-C8 170°; N7-C8-C9-C10 3° | 0.002 |
| 3 | C1-S2-C3-C4 61°; S2-C3-C4-O5 -103°; C3-C4-O6-N7 177°; C4-O6-N7-C8 164°; N7-C8-C9-C10 166° | 0.025 |
| 4 | C1-S2-C3-C4 62°; S2-C3-C4-O5 -101°; C3-C4-O6-N7 178°; C4-O6-N7-C8 165°; N7-C8-C9-C10 -20° | 0.027 |

**CSCC(=O)O/N=C/c1ccc([N+](=O)[O-])cc1**

| conformer | shape | relative energy (eV) |
| --- | --- | --- |
| 1 | C1-S2-C3-C4 68°; S2-C3-C4-O5 -89°; C3-C4-O6-N7 -175°; C4-O6-N7-C8 177°; N7-C8-C9-C10 -180° | 0.000 |
| 2 | C1-S2-C3-C4 -67°; S2-C3-C4-O5 100°; C3-C4-O6-N7 -4°; C4-O6-N7-C8 175°; N7-C8-C9-C10 -172° | 0.018 |

**C[Si](C)(C)/C=N\OC(=O)CC#N**

| conformer | shape | relative energy (eV) |
| --- | --- | --- |
| 1 | C1-Si2-C5-N6 180°; C5-N6-O7-C8 -178°; N6-O7-C8-O9 1°; O7-C8-C10-C11 -2° | 0.000 |
| 2 | C1-Si2-C5-N6 60°; C5-N6-O7-C8 175°; N6-O7-C8-O9 -3°; O7-C8-C10-C11 17° | 0.000 |
| 3 | C1-Si2-C5-N6 179°; C5-N6-O7-C8 -172°; N6-O7-C8-O9 -174°; O7-C8-C10-C11 65° | 0.015 |
| 4 | C1-Si2-C5-N6 -180°; C5-N6-O7-C8 180°; N6-O7-C8-O9 -180°; O7-C8-C10-C11 -180° | 0.019 |

**C[Si](C)(C)/C=N/OC(=O)CCCl**

| conformer | shape | relative energy (eV) |
| --- | --- | --- |
| 1 | C1-Si2-C5-N6 1°; C5-N6-O7-C8 -173°; N6-O7-C8-O9 5°; O7-C8-C10-C11 -175°; C8-C10-C11-Cl12 -179° | 0.000 |
| 2 | C1-Si2-C5-N6 116°; C5-N6-O7-C8 168°; N6-O7-C8-O9 -6°; O7-C8-C10-C11 147°; C8-C10-C11-Cl12 -72° | 0.012 |
| 3 | C1-Si2-C5-N6 60°; C5-N6-O7-C8 179°; N6-O7-C8-O9 -180°; O7-C8-C10-C11 -180°; C8-C10-C11-Cl12 -180° | 0.016 |
| 4 | C1-Si2-C5-N6 -121°; C5-N6-O7-C8 180°; N6-O7-C8-O9 -177°; O7-C8-C10-C11 170°; C8-C10-C11-Cl12 -75° | 0.027 |
| 5 | C1-Si2-C5-N6 117°; C5-N6-O7-C8 177°; N6-O7-C8-O9 178°; O7-C8-C10-C11 79°; C8-C10-C11-Cl12 179° | 0.035 |

**C[Si](C)(C)/C=N\OC(=O)CCCl**

| conformer | shape | relative energy (eV) |
| --- | --- | --- |
| 1 | C1-Si2-C5-N6 -61°; C5-N6-O7-C8 180°; N6-O7-C8-O9 -180°; O7-C8-C10-C11 -180°; C8-C10-C11-Cl12 -180° | 0.000 |
| 2 | C1-Si2-C5-N6 -61°; C5-N6-O7-C8 179°; N6-O7-C8-O9 175°; O7-C8-C10-C11 -170°; C8-C10-C11-Cl12 75° | 0.035 |
| 3 | C1-Si2-C5-N6 63°; C5-N6-O7-C8 161°; N6-O7-C8-O9 -6°; O7-C8-C10-C11 134°; C8-C10-C11-Cl12 -68° | 0.044 |
| 4 | C1-Si2-C5-N6 -179°; C5-N6-O7-C8 180°; N6-O7-C8-O9 0°; O7-C8-C10-C11 179°; C8-C10-C11-Cl12 -180° | 0.049 |
| 5 | C1-Si2-C5-N6 62°; C5-N6-O7-C8 177°; N6-O7-C8-O9 179°; O7-C8-C10-C11 78°; C8-C10-C11-Cl12 179° | 0.058 |

**C[Si](C)(C)/C=N/OC(=O)CCN**

| conformer | shape | relative energy (eV) |
| --- | --- | --- |
| 1 | C1-Si2-C5-N6 -1°; C5-N6-O7-C8 -179°; N6-O7-C8-O9 -180°; O7-C8-C10-C11 179°; C8-C10-C11-N12 -67° | 0.000 |
| 2 | C1-Si2-C5-N6 4°; C5-N6-O7-C8 179°; N6-O7-C8-O9 0°; O7-C8-C10-C11 176°; C8-C10-C11-N12 -65° | 0.002 |
| 3 | C1-Si2-C5-N6 -120°; C5-N6-O7-C8 -176°; N6-O7-C8-O9 2°; O7-C8-C10-C11 -168°; C8-C10-C11-N12 63° | 0.030 |
| 4 | C1-Si2-C5-N6 -176°; C5-N6-O7-C8 179°; N6-O7-C8-O9 178°; O7-C8-C10-C11 -178°; C8-C10-C11-N12 67° | 0.032 |
| 5 | C1-Si2-C5-N6 124°; C5-N6-O7-C8 180°; N6-O7-C8-O9 -179°; O7-C8-C10-C11 179°; C8-C10-C11-N12 177° | 0.072 |